Electron affinities of radicals, computed (isolated molecules, 298.15 K, ±1.8 kJ/mol):

radical	anion	electron affinity (kJ/mol)
[C]#Cc1cncs1	[C-]#Cc1cncs1	330